**Isomers (calculated, isolated molecules, 298.15 K, ±1.4 kJ/mol)**

C6H13NO2

isomer: relative enthalpy (kJ/mol)
- CC/N=C(\COC)OC: 0.0
- CC/N=C(/COC)OC: 13.2

C4H9NO2

- CC/C(CO)=N\O: 75.3
- C/N=C(\O)COC: 0.0

C12H15BrN6O2S2

- C[C@@H]1CC[C@@H](N(C)C(=O)[C@H](Nc2snnc2Br)c2nnco2)S1: 0.0
- C[C@@H]1CC[C@H](N(C)C(=O)[C@@H](Nc2snnc2Br)c2nnco2)S1: 7.2
- C[C@@H]1CC[C@H](N(C)C(=O)[C@H](Nc2snnc2Br)c2nnco2)S1: 6.5
- C[C@@H]1CC[C@@H](N(C)C(=O)[C@@H](Nc2snnc2Br)c2nnco2)S1: 4.6